**Effects of one substituent (computed, isolated molecules, 298.15 K, machine-learned potential, ±0.5 kcal/mol)**

Bond dissociation enthalpy

| substituent | molecule | product | bond dissociation enthalpy (kcal/mol) |
| --- | --- | --- | --- |
| azidocarbonyl | C=CCNC(=O)CC(=O)N=[N+]=[N-] | C=C[CH]NC(=O)CC(=O)N=[N+]=[N-] + [H] | 79.0 |
| methylsulfonyloxy | C=CCNC(=O)COS(C)(=O)=O | C=C[CH]NC(=O)COS(C)(=O)=O + [H] | 79.2 |
| ethyl | C=CCNC(=O)CCC | C=C[CH]NC(=O)CCC + [H] | 79.2 |
| cyclopropyl | C=CCNC(=O)CC1CC1 | C=C[CH]NC(=O)CC1CC1 + [H] | 78.8 |
| mercapto | C=CCNC(=O)CS | C=C[CH]NC(=O)CS + [H] | 79.1 |

| substituent | molecule | product | bond dissociation enthalpy (kcal/mol) |
| --- | --- | --- | --- |
| bromo | CCCC(C)Br | [CH2]C(Br)CCC + [H] | 99.8 |
| nitrooxy | CCCC(C)O[N+](=O)[O-] | [CH2]C(CCC)O[N+](=O)[O-] + [H] | 102.8 |
| aminomethyl | CCCC(C)CN | [CH2]C(CN)CCC + [H] | 101.1 |
| chloro | CCCC(C)Cl | [CH2]C(Cl)CCC + [H] | 101.6 |
| hydroxy | CCCC(C)O | [CH2]C(O)CCC + [H] | 102.1 |

Deprotonation enthalpy

| substituent | molecule | product | deprotonation enthalpy (kcal/mol) |
| --- | --- | --- | --- |
| trifluoromethyl | CC(=O)NCC(=O)OC(=O)CC(F)(F)F | CC(=O)NCC(=O)OC(=O)[CH-]C(F)(F)F | 329.4 |
| H | CC(=O)NCC(=O)OC(C)=O | [CH2-]C(=O)OC(=O)CNC(C)=O | 349.1 |
| 4-chlorophenyl | CC(=O)NCC(=O)OC(=O)Cc1ccc(Cl)cc1 | CC(=O)NCC(=O)OC(=O)[CH-]c1ccc(Cl)cc1 | 331.1 |
| oxiranyl | CC(=O)NCC(=O)OC(=O)CC1CO1 | CC(=O)NCC(=O)OC(=O)[CH-]C1CO1 | 338.8 |
| allyl | C=CCCC(=O)OC(=O)CNC(C)=O | C=CC[CH-]C(=O)OC(=O)CNC(C)=O | 343.3 |